**Reaction thermochemistry, calculated (gas phase, 298.15 K, ±3 kJ/mol)**

reaction: type | ΔH (kJ/mol) | Gibbs energy of reaction (kJ/mol)
ON1CCC(S)C1 + chlorine, ClCl → ON1CC(S)C(Cl)C1 + hydrogen chloride, Cl: chlorination of a saturated carbon | -121.9 | -118.0
ON1CCC(S)C1 + chlorine, ClCl → ON1CCC(S)(Cl)C1 + hydrogen chloride, Cl: chlorination of a saturated carbon | -119.4 | -114.6
ON1CCC(c2ccccc2)C1 + chlorine, ClCl → ON1CCC(c2ccc(Cl)cc2)C1 + hydrogen chloride, Cl: chlorination of the aromatic ring | -124.1 | -120.8
ON1CCC(c2ccccc2)C1 + chlorine, ClCl → ON1CCC(c2ccccc2Cl)C1 + hydrogen chloride, Cl: chlorination of the aromatic ring | -122.4 | -119.4
ON1CCC(c2ccccc2)C1 + nitric acid, O[N+](=O)[O-] → O=[N+]([O-])c1cccc(C2CCN(O)C2)c1 + water, O: nitration of the aromatic ring with nitric acid | -131.1 | -122.9
ON1CCC(c2ccccc2)C1 + chlorine, ClCl → ON1CCC(Cl)(c2ccccc2)C1 + hydrogen chloride, Cl: chlorination of a saturated carbon | -121.5 | -117.2
ON1CCC(c2ccccc2)C1 + chlorine, ClCl → ON1CCC(c2ccccc2)C1Cl + hydrogen chloride, Cl: chlorination of a saturated carbon | -142.1 | -138.0
ON1CCC(c2ccccc2)C1 + nitric acid, O[N+](=O)[O-] → O=[N+]([O-])c1ccccc1C1CCN(O)C1 + water, O: nitration of the aromatic ring with nitric acid | -118.5 | -111.1
SC1CCN(Cc2ccccc2)C1 + chlorine, ClCl → SC1(Cl)CCN(Cc2ccccc2)C1 + hydrogen chloride, Cl: chlorination of a saturated carbon | -119.3 | -115.8
SC1CCN(Cc2ccccc2)C1 + chlorine, ClCl → SC1CCN(Cc2ccc(Cl)cc2)C1 + hydrogen chloride, Cl: chlorination of the aromatic ring | -122.0 | -120.3
SC1CCN(Cc2ccccc2)C1 + methane, C → CN1CCC(S)C1 + toluene, Cc1ccccc1: exchange of groups with methane | 18.2 | 5.4
SC1CCN(Cc2ccccc2)C1 + nitric acid, O[N+](=O)[O-] → O=[N+]([O-])c1cccc(CN2CCC(S)C2)c1 + water, O: nitration of the aromatic ring with nitric acid | -129.0 | -121.7
SC1CCN(Cc2ccccc2)C1 + chlorine, ClCl → SC1CCN(Cc2ccccc2)C1Cl + hydrogen chloride, Cl: chlorination of a saturated carbon | -155.8 | -153.5
SC1CCN(Cc2ccccc2)C1 + chlorine, ClCl → SC1CCN(Cc2cccc(Cl)c2)C1 + hydrogen chloride, Cl: chlorination of the aromatic ring | -123.7 | -120.2
SC1CCN(Cc2ccccc2)C1 + nitric acid, O[N+](=O)[O-] → O=[N+]([O-])c1ccccc1CN1CCC(S)C1 + water, O: nitration of the aromatic ring with nitric acid | -124.0 | -115.0